Enthalpies of homolysis of C#Cc1c[nH]c2cc(C(N)=O)ccc12, computed (isolated molecules, 298.15 K, machine-learned potential, ±0.6 kcal/mol)

bond: radicals formed, enthalpy of homolysis (kcal/mol)
C-C: [C]#C + NC(=O)c1ccc2[c]c[nH]c2c1, 148.2
C-C: C#Cc1c[nH]c2c[c]ccc12 + N[C]=O, 101.9
C-N: C#Cc1c[nH]c2cc([C]=O)ccc12 + [NH2], 97.7
C-H: [C]#Cc1c[nH]c2cc(C(N)=O)ccc12 + [H], 125.1
C-H: C#Cc1[c][nH]c2cc(C(N)=O)ccc12 + [H], 120.2
N-H: C#CC1=C[N]c2cc(C(N)=O)ccc21 + [H], 89.8
C-H: C#Cc1c[nH]c2[c]c(C(N)=O)ccc12 + [H], 113.0
N-H: C#Cc1c[nH]c2cc(C([NH])=O)ccc12 + [H], 110.3
C-H: C#Cc1c[nH]c2cc(C(N)=O)[c]cc12 + [H], 111.1
C-H: C#Cc1c[nH]c2cc(C(N)=O)c[c]c12 + [H], 114.3